Calculated geometry and vibrations (isolated molecules, Å, at the energy minimum)

**FC(F)/C=C/c1ccncc1, C8H7F2N**

18
FC(F)/C=C/c1ccncc1
F -3.623 -1.358 -1.300
C -3.200 -0.277 -0.590
F -3.843 0.802 -1.115
C -1.731 -0.115 -0.729
C -0.929 -0.106 0.337
C 0.530 0.041 0.314
C 1.252 0.363 -0.836
C 2.631 0.472 -0.759
N 3.336 0.286 0.362
C 2.642 -0.017 1.460
C 1.259 -0.146 1.487
H -3.526 -0.399 0.442
H -1.365 -0.015 -1.743
H -1.372 -0.229 1.320
H 0.757 0.538 -1.781
H 3.205 0.721 -1.643
H 3.220 -0.165 2.362
H 0.757 -0.396 2.412

Vibrational wavenumbers, cm⁻¹: 18, 72, 91, 110, 252, 267, 333, 381, 419, 509, 553, 605, 621, 677, 747, 813, 858, 870, 884, 977, 994, 1004, 1009, 1088, 1091, 1097, 1114, 1169, 1225, 1245, 1265, 1292, 1334, 1366, 1373, 1425, 1449, 1532, 1605, 1645, 1722, 3101, 3148, 3176, 3179, 3190, 3194, 3205
Zero-point energy: 84.8 kcal/mol
Entropy at 298.15 K (vibrations below 60 cm^-1 counted as 60): 409.6 J/(mol K)
Rotational constants (GHz): 3.553, 0.426, 0.408

**FC(F)/C=C\c1ccncc1, C8H7F2N**

18
FC(F)/C=C\c1ccncc1
F -2.631 -2.568 -0.501
C -2.046 -1.428 -0.048
F -3.022 -0.720 0.592
C -0.948 -1.785 0.892
C 0.212 -1.130 0.998
C 0.604 0.089 0.274
C 1.921 0.240 -0.164
C 2.281 1.390 -0.851
N 1.438 2.393 -1.112
C 0.187 2.255 -0.670
C -0.276 1.140 0.020
H -1.723 -0.848 -0.909
H -1.131 -2.671 1.485
H 0.961 -1.536 1.667
H 2.654 -0.533 0.023
H 3.295 1.516 -1.206
H -0.482 3.082 -0.870
H -1.295 1.114 0.380

Vibrational wavenumbers, cm⁻¹: 44, 69, 99, 170, 215, 326, 378, 388, 448, 498, 570, 600, 671, 697, 748, 773, 813, 862, 896, 986, 1000, 1006, 1009, 1064, 1090, 1094, 1117, 1143, 1214, 1235, 1245, 1281, 1364, 1372, 1391, 1440, 1464, 1532, 1597, 1644, 1707, 3119, 3166, 3176, 3178, 3196, 3196, 3208
Zero-point energy: 85.1 kcal/mol
Entropy at 298.15 K (vibrations below 60 cm^-1 counted as 60): 403.0 J/(mol K)
Rotational constants (GHz): 2.507, 0.599, 0.532